Bonds broken and formed (computed, gas phase, 298.15 K, bond dissociation enthalpies in kJ/mol, from a machine-learned potential, ±2 kJ/mol)

C=C(C)CC(Cl)c1ccc(N)cc1 + Br → Nc1ccc(C(Cl)Br)cc1 + C=C(C)C; broken C-C in C=C(C)CC(Cl)c1ccc(N)cc1 265, Br-H in Br 365; formed C-Br in Nc1ccc(C(Cl)Br)cc1 223, C-H in C=C(C)C 372; ΔH 630 - 595 = 35 kJ/mol

NC(=O)c1cocn1 + OO → O=C(O)c1cocn1 + NO; broken C-N in NC(=O)c1cocn1 433, O-O in OO 210; formed C-O in O=C(O)c1cocn1 461, N-O in NO 266; ΔH 643 - 727 = -84 kJ/mol

ClC1CCN(Cl)CC1 + ClCl → ClN1CCC(Cl)(Cl)CC1 + Cl; broken C-H in ClC1CCN(Cl)CC1 405, Cl-Cl in ClCl 242; formed C-Cl in ClN1CCC(Cl)(Cl)CC1 335, H-Cl in Cl 431; ΔH 647 - 766 = -119 kJ/mol